**Calculated electron affinities of radicals (isolated molecules, 298.15 K, from a machine-learned potential, ±0.5 kcal/mol)**

radical: anion | electron affinity (kcal/mol)
C#CC1CCC=C1C[O]: C#CC1CCC=C1C[O-] | 47.4
C#CCC1=CCCC1CC[O]: C#CCC1=CCCC1CC[O-] | 49.7
[C]#CCC1C=CCC1: [C-]#CCC1C=CCC1 | 67.5
[C]#CCC1=CCCC1: [C-]#CCC1=CCCC1 | 67.6
[C]#CCC1CCC=C1C=C: [C-]#CCC1CCC=C1C=C | 67.9
[C]#CCC1CCC=C1C: [C-]#CCC1CCC=C1C | 67.9
[C]#CC1CCC=C1CO: [C-]#CC1CCC=C1CO | 77.9
[C]#CCC1=CCCC1CCO: [C-]#CCC1=CCCC1CCO | 79.1